**Conformers of CN(/C(S)=C\n1cccn1)c1ccc(C(F)F)cc1 (computed, isolated molecules, atoms numbered as in the SMILES, hydrogens last, ±0.4 kJ/mol)**

conformer: shape | energy above the lowest (kJ/mol)
1: C1-N2-C3-S4 76°; N2-C3-S4-H23 60°; C3-C5-N6-C7 -8°; C1-N2-C11-C12 8°; C13-C14-C15-F16 23° | 0.00
2: C1-N2-C3-S4 -71°; N2-C3-S4-H23 -61°; C3-C5-N6-C7 6°; C1-N2-C11-C12 173°; C13-C14-C15-F16 -158° | 0.03
3: C1-N2-C3-S4 -75°; N2-C3-S4-H23 -60°; C3-C5-N6-C7 10°; C1-N2-C11-C12 -9°; C13-C14-C15-F16 -146° | 0.06
4: C1-N2-C3-S4 -74°; N2-C3-S4-H23 -59°; C3-C5-N6-C7 3°; C1-N2-C11-C12 -8°; C13-C14-C15-F16 19° | 0.08
5: C1-N2-C3-S4 65°; N2-C3-S4-H23 60°; C3-C5-N6-C7 -7°; C1-N2-C11-C12 -172°; C13-C14-C15-F16 57° | 0.57